**Computed isomers (isolated molecules, 298.15 K)**

C11H16N2O2 (±0.7 kcal/mol):

| isomer | relative enthalpy (kcal/mol) |
| --- | --- |
| NC[C@H](CCC(=O)O)c1ccc(N)cc1 | 0.0 |
| CCc1nc(C(=O)OC)cc(C(C)C)n1 | 7.0 |
| CN(C)[C@H](Cc1ccc(N)cc1)C(=O)O | 11.1 |

C7H12O2S (±0.2 kcal/mol):

| isomer | relative enthalpy (kcal/mol) |
| --- | --- |
| CSCC(=O)/C=C\CCO | 0.0 |
| CSCC(=O)/C=C/CCO | 0.1 |

C11H11FO2 (±0.2 kcal/mol):

| isomer | relative enthalpy (kcal/mol) |
| --- | --- |
| Cc1ccc([C@H]2COC(=O)[C@@H]2F)cc1 | 0.0 |
| Cc1ccc([C@H]2COC(=O)[C@H]2F)cc1 | 0.7 |

C10H11F (±0.2 kcal/mol):

| isomer | relative enthalpy (kcal/mol) |
| --- | --- |
| C/C=C/Cc1ccc(F)cc1 | 0.0 |
| C/C=C\Cc1ccc(F)cc1 | 1.2 |

C13H18FP (±0.7 kcal/mol):

| isomer | relative enthalpy (kcal/mol) |
| --- | --- |
| CP(C)[C@H]1CC[C@H](c2ccc(F)cc2)C1 | 0.0 |
| CP(C)[C@H]1CC[C@@H]1[C@H](F)c1ccccc1 | 16.0 |

C10H8F3N5O3S (±0.3 kcal/mol):

| isomer | relative enthalpy (kcal/mol) |
| --- | --- |
| O=C(c1nccs1)[C@H](c1nc(F)no1)C(F)(F)NC/C=N\O | 0.0 |
| O=C(c1nccs1)[C@H](c1nc(F)no1)C(F)(F)NC/C=N/O | 0.5 |

C10H13OP (±0.5 kcal/mol):

| isomer | relative enthalpy (kcal/mol) |
| --- | --- |
| CP(C)C(=O)Cc1ccccc1 | 0.0 |
| CP(C)c1cccc(CC=O)c1 | 2.8 |
| CP(C)c1ccc([C@H]2CO2)cc1 | 24.4 |
| C=C(/C=C/P(C)C)c1ccco1 | 33.9 |
| C=C/C=C(\C#CC)C(=O)P(C)C | 56.3 |

C14H21ClF2NP (±0.3 kcal/mol):

| isomer | relative enthalpy (kcal/mol) |
| --- | --- |
| C#CC[P@](CCl)[C@H]1C[C@@H](CN)[C@@]2(C(F)F)CC[C@@]12C | 0.0 |
| C#CC[P@](CCl)[C@H]1C[C@@H](CN)[C@]2(C(F)F)CC[C@]12C | 1.1 |
| C#CC[P@](CCl)[C@H]1C[C@@H](CN)[C@]2(C(F)F)CC[C@@]12C | 31.4 |
| C#CC[P@](CCl)[C@H]1C[C@@H](CN)[C@@]2(C(F)F)CC[C@]12C | 31.5 |